# Geometry (calculated, gas phase, Å, at the energy minimum)

44
C14H23N3O3Si
H -2.719 0.692 0.527
C -1.669 -2.917 0.409
H 3.845 -2.780 2.998
C 2.867 -2.357 2.776
N -0.392 -3.336 0.180
C -2.287 -4.017 0.920
O 0.284 -1.390 -0.668
C -1.873 3.852 0.219
H -2.858 3.227 -2.879
H 2.222 2.211 -1.143
H -3.875 1.391 -0.603
C 2.999 -1.263 1.747
C 0.665 0.690 -1.666
C 1.658 0.222 0.482
N -0.239 -4.636 0.541
H 1.034 2.721 -2.414
H -1.752 3.563 1.264
H 0.840 2.042 1.359
H 2.166 -0.894 -1.374
H -1.614 2.092 -3.386
H 0.128 0.409 -2.562
H -1.178 3.747 -2.951
H -2.715 0.186 -1.166
H 2.226 -3.153 2.400
H -2.873 4.273 0.104
H 2.440 -1.964 3.697
C 0.709 -2.604 -0.322
H -1.991 -1.917 0.196
H 2.622 0.733 0.400
C 1.323 -0.407 -0.889
H -3.303 -4.146 1.245
C -2.847 1.040 -0.499
H 3.393 -1.666 0.812
C 1.243 2.070 -1.578
O 1.808 -3.054 -0.427
Si -1.621 2.390 -0.914
H 3.666 -0.468 2.096
C 0.525 1.226 0.709
N -1.380 -5.043 0.985
O 1.702 -0.711 1.528
H -0.288 0.695 1.209
C -1.830 2.910 -2.697
H -1.151 4.642 0.006
C 0.089 1.697 -0.673

Structure: CCO[C@@H]1C[C@@]2([Si](C)(C)C)C[C@H]2[C@@H]1OC(=O)n1ccnn1

50
C15H31NO2Si
H 1.775 0.920 0.818
H 1.929 -1.257 1.756
Si 1.310 -1.736 -0.638
H -3.340 -0.455 0.743
C -2.343 -2.222 -1.978
H 0.746 -2.569 1.654
H 2.163 -3.885 -1.424
C 0.759 1.321 0.699
O 0.817 2.728 0.634
H -0.583 1.550 -0.961
H -1.727 0.667 2.877
H 1.036 1.099 -1.382
C 0.231 0.887 -0.674
H -2.940 -2.527 0.058
H 1.151 3.031 2.649
C -2.264 1.382 0.912
O -1.187 -1.896 -2.727
H 1.017 -3.228 -2.604
C 1.572 3.315 1.683
H -1.305 2.332 2.551
H 3.098 0.030 -0.787
H -3.128 -1.481 -2.175
C -2.028 -2.293 -0.496
C -0.213 -0.579 -0.859
H -1.412 0.137 -2.517
H -1.065 -1.207 1.042
H 3.671 -1.555 -1.297
C -1.421 -0.984 0.036
H 0.514 5.174 1.521
H 0.182 -0.449 -2.997
C 1.540 4.811 1.489
H -3.219 1.762 1.285
C -1.320 1.331 2.111
H 0.183 -0.078 2.048
H 2.106 5.306 2.277
H -2.979 0.288 -0.788
H 2.677 -0.594 -2.381
C -0.662 -0.646 -2.333
C 1.620 -2.126 1.173
H 2.427 -2.859 1.239
H -2.687 -3.184 -2.352
N 0.059 0.908 1.894
H 1.971 5.083 0.527
H -1.333 -3.118 -0.332
C 1.206 -3.371 -1.542
H -1.902 2.142 0.224
H 2.600 2.937 1.644
C 2.822 -0.870 -1.335
H 0.428 -4.029 -1.157
C -2.548 0.058 0.189

Structure: CCO[C@@H]1C[C@]2([Si](C)(C)C)COCC[C@@H]2CCCN1

50
C15H31NO2Si
C 0.345 0.846 -0.766
H -0.051 -1.470 2.935
H 0.343 3.667 1.269
H -2.171 0.148 -3.822
H -0.914 1.387 -3.814
C 0.219 0.661 2.976
H -0.313 -3.629 1.149
H 1.946 3.763 -0.577
H -2.430 -1.079 0.095
H -3.068 -1.234 -1.534
H -1.181 0.330 1.370
H -0.962 3.261 0.170
C 0.400 1.631 0.573
C -0.517 1.126 1.717
H 2.247 -5.104 0.347
H -0.460 0.701 3.831
C 1.168 -5.049 0.478
C -2.152 -1.075 -0.960
C 0.826 -1.397 0.493
N 1.555 -0.935 1.661
C 1.086 -0.514 -0.715
H 0.860 -5.839 1.161
H 1.426 -0.946 3.735
C -1.213 0.431 -3.382
H 0.847 -1.091 -1.612
O 0.679 2.967 -1.988
O 1.209 -2.708 0.114
C 0.872 3.726 -0.806
C -2.664 1.882 -1.163
H 1.036 1.358 3.183
H 1.193 1.171 -2.752
C 1.170 1.660 -1.780
H 2.205 1.722 -1.411
H -3.606 1.596 -1.638
C 0.780 -0.753 2.878
H 0.696 -5.219 -0.487
H 0.532 4.737 -1.024
Si -1.397 0.553 -1.523
C 0.104 3.123 0.351
H -0.239 -1.409 0.745
H 2.369 -1.515 1.795
C 0.774 -3.700 1.027
H -2.362 2.846 -1.572
H 1.227 -3.539 2.012
H -2.857 2.001 -0.096
H 1.436 1.552 0.919
H 2.166 -0.335 -0.736
H -1.181 1.946 2.001
H -0.481 -0.322 -3.680
H -1.498 -1.928 -1.145

Structure: CCO[C@@H]1C[C@]2([Si](C)(C)C)COCC[C@H]2CCCN1

60
C19H37N3O
C -0.616 -1.444 2.188
C -1.201 1.486 4.801
H 0.117 1.178 -1.304
H -2.620 -2.795 0.765
C 3.222 -0.433 -2.828
C 2.026 0.994 -4.294
H -0.516 1.717 5.616
N -1.302 0.855 2.539
H -3.943 -2.302 1.795
H 3.310 -1.209 -3.603
H -1.838 -0.108 -1.759
N 2.031 0.390 -2.973
C -0.714 -0.058 1.544
O 0.606 1.845 0.997
C 1.187 -0.228 -0.148
H 2.586 4.490 0.698
H 0.244 1.781 3.404
H -1.823 2.368 4.604
H 0.891 4.335 0.224
H 1.935 0.254 -5.105
H -0.166 -2.146 1.483
H 1.347 4.189 1.924
C 1.842 2.477 0.717
H -3.656 -0.764 -0.171
H -1.891 1.035 0.172
H -1.444 1.746 2.071
C -3.045 -0.665 0.731
H -0.666 -3.431 -2.839
H 3.242 -0.923 -1.858
C -2.948 -2.013 1.450
H -2.376 -1.297 3.396
C -1.981 -1.959 2.626
C 0.233 0.090 -1.291
C 0.747 -1.801 -2.911
C 1.655 3.964 0.904
H -0.521 -2.559 -0.543
H 2.612 2.090 1.396
C 0.690 0.426 1.134
H -2.157 -2.424 -1.149
H 1.276 -1.304 0.017
H -3.569 0.027 1.392
H 2.957 1.540 -4.444
C -1.147 -0.524 -1.013
N -0.427 1.058 3.649
H 0.025 0.124 -3.388
H 4.099 0.209 -2.900
H 2.159 2.261 -0.308
H 1.445 -2.295 -2.231
H -1.854 0.674 5.111
H -1.341 -1.913 -3.405
H 2.186 0.140 -0.376
H 0.051 -1.368 3.047
H -1.876 -2.951 3.069
C 0.753 -0.291 -2.682
C -0.654 -2.353 -2.675
H 1.078 -2.025 -3.927
H 1.202 1.700 -4.376
C -1.147 -2.034 -1.268
H 1.383 0.204 1.955
C -1.697 -0.031 0.348

Structure: CCO[C@@H]1C[C@@H]2[C@@H](CCC[C@@H]2N(C)C)[C@H]2CCCC[C@]21NNC

60
C19H37N3O
C -0.047 -1.168 -1.429
N -2.641 2.014 0.182
C 0.058 -3.402 0.605
C 1.577 0.140 0.011
H -0.552 -4.605 -1.084
C 1.868 4.047 2.084
H -0.071 0.847 1.137
C 0.315 -1.910 0.935
H -1.882 0.734 -4.579
H 2.892 -1.869 3.106
H -2.395 -0.889 -2.769
C 0.975 -1.232 -0.274
H 0.650 2.906 -1.871
H -0.867 -3.723 1.088
H 2.513 2.001 1.908
H 0.531 -0.985 -2.339
H 2.369 -3.350 2.299
H -0.948 -2.743 -2.638
H 2.553 4.436 1.332
H 0.133 -3.170 3.410
N 1.042 -1.671 2.183
N -1.540 2.311 -0.655
H -1.752 2.143 2.062
H -1.398 2.717 -3.217
H -1.777 -2.439 -1.129
C -1.965 0.085 -2.528
H 0.857 -4.014 1.026
H 2.194 0.451 -0.834
C -0.041 -3.659 -0.902
H 1.155 1.307 -2.363
H 0.001 2.366 -4.226
H 2.224 0.082 0.884
H 1.794 -1.878 -0.605
C -0.784 -2.519 -1.584
H -1.733 -0.318 -0.442
C 2.371 -2.253 2.229
C 1.590 2.585 1.832
H 0.945 4.622 2.040
H 0.889 2.186 2.576
C -0.466 1.331 -0.927
H -3.390 1.490 2.031
C 0.497 1.175 0.263
C -1.205 0.644 -3.728
C 0.273 -2.081 3.343
H 0.956 -3.759 -1.335
H -2.800 0.755 -2.315
C -0.597 1.999 -3.389
H -3.287 1.443 -0.341
H -2.027 0.462 1.570
H -1.115 3.161 -0.308
H -0.710 -1.611 3.314
C 0.278 1.917 -2.142
H -0.656 -1.430 1.089
H 2.318 4.184 3.067
H 0.783 -1.754 4.248
O 1.029 2.464 0.539
H -0.417 -0.051 -4.031
C -1.083 -0.033 -1.276
C -2.427 1.481 1.519
H 2.941 -1.970 1.346

Structure: CCO[C@@H]1C[C@@H]2[C@@H](CCC[C@H]2N(C)C)[C@@H]2CCCC[C@]12NNC

52
C15H29N6OP
H 2.134 -0.297 -0.848
H 2.538 1.647 2.465
C -3.016 0.105 -1.626
H -1.334 1.698 -2.841
C 0.163 0.997 0.480
H -0.363 3.849 -2.178
H 1.874 0.841 3.876
H -2.531 1.522 -0.063
H 2.843 1.073 -1.697
H -1.267 0.665 2.943
O -1.358 -3.110 -1.209
H -1.563 -1.942 -2.785
H -0.594 3.469 -0.483
H 3.740 -1.244 0.963
P 0.841 -0.039 1.880
H 0.413 -1.428 -0.947
C -1.608 2.147 -1.884
H -1.997 -5.241 0.191
H -0.052 -0.314 -2.221
N 0.809 2.263 -1.558
H -2.883 0.219 -2.712
H -3.564 -1.863 -1.575
H 0.934 2.109 3.066
C -0.896 0.188 -0.296
H -1.419 -0.398 0.461
H -4.042 0.389 -1.400
N -2.820 -1.280 -1.214
C 4.096 -0.232 0.951
C -1.552 -1.802 -1.699
H 1.734 2.424 0.342
C 1.618 1.272 2.909
H -0.364 -2.685 0.563
C -0.412 -0.826 -1.328
H -0.378 -0.542 3.889
C 2.455 0.734 -0.739
H -0.381 1.809 0.977
H -0.245 -5.119 0.017
C 1.298 1.663 -0.318
C -2.020 1.047 -0.907
H -0.996 -4.843 1.594
C -1.113 -4.699 0.521
C -0.438 3.022 -1.472
H 1.541 2.859 -1.920
H -2.127 -2.799 0.684
N 3.559 0.743 0.206
H -2.487 2.772 -2.072
N 4.238 1.875 0.456
C -0.684 -0.257 2.882
N 5.145 1.578 1.327
N 5.085 0.263 1.659
H -1.311 -1.054 2.488
C -1.245 -3.229 0.203

Structure: CCO[C@@H]1C[C@@H]2[C@@H](CCN[C@H](Cn3cnnn3)[C@@H]2P(C)C)CN1